# Computed vibrations of OCCc1nncn1CN[C@@H]1CO1, C7H12N4O2 (isolated molecules, harmonic)

Harmonic vibrations (cm^-1): 16, 43, 59, 76, 120, 155, 174, 198, 210, 281, 334, 383, 405, 470, 488, 570, 643, 678, 713, 742, 764, 818, 829, 860, 876, 962, 977, 981, 1001, 1032, 1075, 1097, 1098, 1149, 1156, 1164, 1180, 1196, 1217, 1252, 1276, 1299, 1315, 1329, 1363, 1385, 1418, 1432, 1450, 1456, 1475, 1497, 1526, 1533, 1545, 1559, 1585, 3032, 3062, 3080, 3091, 3105, 3118, 3138, 3146, 3199, 3266, 3514, 3860
Zero-point energy: 541.3 kJ/mol
Entropy at 298.15 K (vibrations below 60 cm^-1 counted as 60): 470.5 J/(mol K)
Rotational constants (GHz): 1.055, 0.705, 0.537